**Bonds broken and formed (computed, gas phase, 298.15 K, bond dissociation enthalpies in kcal/mol, from a machine-learned potential, ±0.5 kcal/mol)**

NCOC(=O)C(O)C=O + methane (C) → COC(=O)C(O)C=O + methylamine (CN)
Broken: O-C in NCOC(=O)C(O)C=O 89.7, C-H in methane (C) 104.7
Formed: O-C in COC(=O)C(O)C=O 89.4, C-H in methylamine (CN) 92.7
ΔH = 194.4 - 182.1 = 12.3 kcal/mol

C=CC1COC(O)C1 + hydrogen ([H][H]) → OC1CCCO1 + ethylene (C=C)
Broken: C-C in C=CC1COC(O)C1 99.0, H-H in hydrogen ([H][H]) 104.1
Formed: C-H in OC1CCCO1 98.4, C-H in ethylene (C=C) 110.5
ΔH = 203.1 - 208.9 = -5.8 kcal/mol